Conformers, computed (isolated molecules, atoms numbered as in the SMILES, hydrogens last, machine-learned potential, ±0.4 kJ/mol):

**CC[C@H](Cl)C#N**

conformer,shape,ΔE (kJ/mol)
1,C1-C2-C3-Cl4 -177°,0.0
2,C1-C2-C3-Cl4 -64°,0.9

**N[C@](O)(CCCl)C(F)F**

conformer,shape,ΔE (kJ/mol)
1,H10-N1-C2-O3 -57°; N1-C2-O3-H12 64°; N1-C2-C4-C5 77°; C2-C4-C5-Cl6 -75°; N1-C2-C7-F8 -64°,0.0
2,H10-N1-C2-O3 -56°; N1-C2-O3-H12 167°; N1-C2-C4-C5 62°; C2-C4-C5-Cl6 175°; N1-C2-C7-F8 -56°,2.7
3,H10-N1-C2-O3 163°; N1-C2-O3-H12 -26°; N1-C2-C4-C5 164°; C2-C4-C5-Cl6 79°; N1-C2-C7-F8 68°,2.9
4,H10-N1-C2-O3 -58°; N1-C2-O3-H12 168°; N1-C2-C4-C5 -55°; C2-C4-C5-Cl6 -83°; N1-C2-C7-F8 -57°,3.1
5,H10-N1-C2-O3 169°; N1-C2-O3-H12 -39°; N1-C2-C4-C5 -76°; C2-C4-C5-Cl6 69°; N1-C2-C7-F8 172°,6.9

**C=C[C@H](N=C=O)C(C)(C)C**

conformer,shape,ΔE (kJ/mol)
1,C1-C2-C3-N4 -120°; C2-C3-N4-C5 -28°; C2-C3-C7-C8 61°,0.0
2,C1-C2-C3-N4 8°; C2-C3-N4-C5 -60°; C2-C3-C7-C8 65°,0.2
3,C1-C2-C3-N4 4°; C2-C3-N4-C5 99°; C2-C3-C7-C8 -176°,0.9
4,C1-C2-C3-N4 121°; C2-C3-N4-C5 -35°; C2-C3-C7-C8 66°,18.1